## Tautomers, calculated (isolated molecules, 298.15 K, ±0.3 to 0.7 kcal/mol)

tautomer A: tautomer B, ΔH (A to B) (kcal/mol), ΔG (A to B) (kcal/mol)
CC(O)=Nc1cccc(C(=O)O)c1CN: CC(=O)Nc1cccc(C(=O)O)c1CN, -8.3, -9.7
C=C(O)Nc1cccc(C(=O)O)c1CN: CC(=O)Nc1cccc(C(=O)O)c1CN, -23.0, -24.6
C=C(O)N(C)CP(C)C: CC(=O)N(C)CP(C)C, -25.2, -26.4
C=CCC=NO: C=CCCN=O, 15.2, 15.2